Conformers (calculated, isolated molecules, atoms numbered as in the SMILES, hydrogens last, ±0.1 kcal/mol):

OB(O)/C=C/c1ccc(/C=N\[C@@H]2Cc3ccccc32)cc1Cl

conformer: shape | ΔE (kcal/mol)
- 1: H23-O1-B2-O3 0°; O1-B2-O3-H24 0°; O1-B2-C4-C5 180°; C4-C5-C6-C7 20°; C8-C9-C10-N11 -35° | 0.00
- 2: H23-O1-B2-O3 178°; O1-B2-O3-H24 176°; O1-B2-C4-C5 163°; C4-C5-C6-C7 -26°; C8-C9-C10-N11 147° | 0.37
- 3: H23-O1-B2-O3 0°; O1-B2-O3-H24 0°; O1-B2-C4-C5 -178°; C4-C5-C6-C7 26°; C8-C9-C10-N11 -134° | 0.75
- 4: H23-O1-B2-O3 0°; O1-B2-O3-H24 1°; O1-B2-C4-C5 -179°; C4-C5-C6-C7 26°; C8-C9-C10-N11 48° | 0.87
- 5: H23-O1-B2-O3 0°; O1-B2-O3-H24 0°; O1-B2-C4-C5 179°; C4-C5-C6-C7 19°; C8-C9-C10-N11 144° | 1.37

OB(O)/C=C\c1ccc(/C=N/[C@@H]2Cc3ccccc32)cc1Cl

- 1: H23-O1-B2-O3 0°; O1-B2-O3-H24 179°; O1-B2-C4-C5 -168°; C4-C5-C6-C7 50°; C8-C9-C10-N11 -177° | 0.00
- 2: H23-O1-B2-O3 -1°; O1-B2-O3-H24 -1°; O1-B2-C4-C5 11°; C4-C5-C6-C7 48°; C8-C9-C10-N11 1° | 4.51
- 3: H23-O1-B2-O3 0°; O1-B2-O3-H24 -1°; O1-B2-C4-C5 15°; C4-C5-C6-C7 47°; C8-C9-C10-N11 -2° | 4.52

OB(O)/C=C\c1ncnc(S)n1

- 1: H13-O1-B2-O3 -180°; O1-B2-O3-H14 -180°; O1-B2-C4-C5 0°; C4-C5-C6-N7 -180°; N9-C10-S11-H18 180°; hydrogen bond O1-H···N12 1.75 Å | 0.00
- 2: H13-O1-B2-O3 -6°; O1-B2-O3-H14 179°; O1-B2-C4-C5 -97°; C4-C5-C6-N7 -2°; N9-C10-S11-H18 0° | 0.62
- 3: H13-O1-B2-O3 -179°; O1-B2-O3-H14 180°; O1-B2-C4-C5 96°; C4-C5-C6-N7 180°; N9-C10-S11-H18 180° | 0.97
- 4: H13-O1-B2-O3 9°; O1-B2-O3-H14 -8°; O1-B2-C4-C5 94°; C4-C5-C6-N7 -180°; N9-C10-S11-H18 0° | 3.42
- 5: H13-O1-B2-O3 8°; O1-B2-O3-H14 -7°; O1-B2-C4-C5 95°; C4-C5-C6-N7 0°; N9-C10-S11-H18 0° | 3.73

OB(O)C[C@@](O)(Cc1cnsn1)Oc1ccc2cccc(O)c2c1

- 1: H25-O1-B2-O3 -174°; O1-B2-O3-H26 4°; O1-B2-C4-C5 25°; B2-C4-C5-O6 64°; C4-C5-O6-H29 -46° | 0.00
- 2: H25-O1-B2-O3 -177°; O1-B2-O3-H26 -3°; O1-B2-C4-C5 -44°; B2-C4-C5-O6 177°; C4-C5-O6-H29 150° | 1.00
- 3: H25-O1-B2-O3 -178°; O1-B2-O3-H26 0°; O1-B2-C4-C5 28°; B2-C4-C5-O6 -46°; C4-C5-O6-H29 -171°; hydrogen bond O1-H···O6 1.96 Å | 1.00
- 4: H25-O1-B2-O3 -1°; O1-B2-O3-H26 3°; O1-B2-C4-C5 -165°; B2-C4-C5-O6 -73°; C4-C5-O6-H29 173° | 6.92
- 5: H25-O1-B2-O3 5°; O1-B2-O3-H26 -2°; O1-B2-C4-C5 39°; B2-C4-C5-O6 164°; C4-C5-O6-H29 -173° | 7.53